**Geometry and vibrations, computed (isolated molecules, Å, at the energy minimum)**

**O=C1[C@@H](Cl)CC[C@@H]1c1ccco1, C9H9ClO2**

Harmonic vibrations (cm^-1): 38, 42, 80, 125, 172, 216, 294, 330, 376, 462, 599, 608, 609, 626, 689, 716, 747, 800, 815, 842, 873, 880, 899, 914, 943, 1004, 1022, 1035, 1075, 1100, 1139, 1169, 1181, 1190, 1224, 1244, 1254, 1278, 1296, 1320, 1349, 1353, 1420, 1485, 1501, 1552, 1646, 1814, 3059, 3079, 3098, 3129, 3137, 3152, 3261, 3272, 3293
Zero-point energy: 429.6 kJ/mol
Entropy at 298.15 K (vibrations below 60 cm^-1 counted as 60): 426.6 J/(mol K)
Rotational constants (GHz): 2.139, 0.486, 0.455

21
C9H9ClO2
C 2.02 -1.38 0.56
H 2.26 -1.67 1.57
H -1.06 1.25 -1.45
O -1.73 -1.73 0.74
H -0.60 2.13 1.43
H 0.08 -0.06 1.99
C -2.39 0.50 0.02
C -0.30 1.57 0.55
H -3.09 0.09 -0.70
H 0.61 2.01 0.16
C 2.03 -1.16 -1.65
H 3.58 -2.37 -0.74
C 2.71 -1.75 -0.64
C -1.46 -0.57 0.60
C 0.99 -0.59 0.19
Cl -3.35 1.11 1.41
O 0.98 -0.44 -1.17
C -1.44 1.57 -0.48
H 2.16 -1.13 -2.72
C -0.10 0.09 0.93
H -1.92 2.53 -0.59

**O=C1[C@H](Cl)CC[C@@H]1c1ccco1, C9H9ClO2**

Harmonic vibrations (cm^-1): 26, 29, 111, 133, 183, 203, 300, 340, 354, 465, 529, 599, 609, 630, 670, 708, 747, 799, 827, 865, 881, 884, 901, 936, 950, 991, 1032, 1047, 1069, 1105, 1153, 1158, 1168, 1195, 1217, 1254, 1264, 1279, 1307, 1321, 1345, 1365, 1424, 1486, 1506, 1550, 1644, 1812, 3011, 3041, 3075, 3129, 3136, 3148, 3260, 3273, 3293
Zero-point energy: 429.1 kJ/mol
Entropy at 298.15 K (vibrations below 60 cm^-1 counted as 60): 424.5 J/(mol K)
Rotational constants (GHz): 1.585, 0.532, 0.495

21
C9H9ClO2
C -0.71 -0.11 -0.05
H -1.06 2.23 2.38
C -0.82 2.36 0.22
C 0.32 -1.05 -0.53
O 0.26 -2.31 -0.01
O -0.69 1.37 -2.00
H -1.07 -0.43 2.09
C 1.30 -3.01 -0.54
C -0.61 0.29 1.43
C -0.72 1.22 -0.80
H 1.39 -4.03 -0.23
H -2.38 1.55 1.42
H -1.70 -0.54 -0.23
H -1.43 3.18 -0.14
H 0.44 0.39 1.71
H 2.89 -2.52 -1.94
C 1.37 -0.94 -1.38
H 1.65 -0.07 -1.94
C 2.02 -2.22 -1.38
Cl 0.85 2.99 0.42
C -1.29 1.67 1.49

**O=C1[C@@H](B(O)O)CC[C@@H]1F, C5H8BFO3**

Harmonic vibrations (cm^-1): 47, 80, 145, 166, 241, 276, 344, 371, 417, 491, 534, 564, 571, 633, 724, 742, 768, 853, 888, 941, 989, 1004, 1030, 1092, 1099, 1135, 1151, 1187, 1198, 1227, 1278, 1317, 1328, 1342, 1387, 1394, 1452, 1502, 1514, 1792, 2998, 3033, 3056, 3063, 3130, 3135, 3719, 3848
Zero-point energy: 366.0 kJ/mol
Entropy at 298.15 K (vibrations below 60 cm^-1 counted as 60): 399.0 J/(mol K)
Rotational constants (GHz): 2.415, 0.929, 0.699

18
C5H8BFO3
C 0.25 0.52 -0.34
O 2.66 1.06 0.19
F -2.93 -1.03 0.28
H 1.15 -1.41 0.06
O 1.03 2.41 1.22
H -1.28 -1.48 1.31
H 3.25 1.65 0.67
H -0.81 -2.68 -0.77
H -0.00 1.09 -1.25
H 0.07 2.48 1.31
H -1.35 -1.28 -1.72
C 0.55 -0.93 -0.72
C -1.56 -0.99 0.38
B 1.36 1.38 0.40
H 1.10 -1.02 -1.65
O -1.59 1.37 1.00
C -0.84 -1.59 -0.80
C -1.05 0.45 0.43

**O=C1[C@@H](F)CC[C@@H]1C(F)F, C6H7F3O**

Harmonic vibrations (cm^-1): 39, 77, 139, 159, 242, 272, 326, 367, 473, 522, 562, 567, 688, 756, 778, 888, 895, 961, 999, 1014, 1090, 1131, 1147, 1176, 1184, 1195, 1204, 1280, 1319, 1322, 1330, 1367, 1396, 1404, 1418, 1504, 1515, 1824, 3035, 3060, 3064, 3078, 3121, 3137, 3143
Zero-point energy: 336.0 kJ/mol
Entropy at 298.15 K (vibrations below 60 cm^-1 counted as 60): 395.3 J/(mol K)
Rotational constants (GHz): 2.463, 0.890, 0.762

17
C6H7F3O
H 1.34 -0.77 0.79
C 1.03 -0.52 -0.23
C -1.27 -1.12 -0.03
F 0.58 1.20 2.07
C -1.21 0.40 -0.06
H -0.15 -1.44 -1.81
H 1.92 -0.48 -0.85
O -2.14 1.15 -0.00
C 0.26 0.80 -0.22
F 1.96 2.16 0.67
F -2.42 -1.60 -0.60
H 0.04 2.68 0.86
H 0.34 1.31 -1.19
C 0.66 1.79 0.84
H 0.28 -2.57 -0.52
C 0.00 -1.55 -0.73
H -1.25 -1.44 1.02

**O=C1[C@@H](F)CC[C@@H]1C1CC1, C8H11FO**

Harmonic vibrations (cm^-1): 35, 65, 139, 167, 244, 275, 314, 386, 394, 498, 547, 565, 729, 745, 783, 833, 868, 890, 927, 950, 967, 997, 1008, 1053, 1074, 1106, 1130, 1135, 1149, 1190, 1194, 1200, 1226, 1234, 1278, 1297, 1318, 1327, 1345, 1392, 1434, 1476, 1501, 1511, 1520, 1817, 3010, 3033, 3044, 3059, 3121, 3131, 3144, 3150, 3156, 3233, 3248
Zero-point energy: 463.9 kJ/mol
Entropy at 298.15 K (vibrations below 60 cm^-1 counted as 60): 399.4 J/(mol K)
Rotational constants (GHz): 2.728, 0.876, 0.698

21
C8H11FO
H -1.74 -2.67 1.39
H -1.94 0.88 -0.57
C -0.19 -1.19 0.80
H -0.22 2.09 -1.89
F 2.15 2.64 -1.07
C -0.02 -0.12 -0.23
C -0.97 1.08 -0.12
H -0.12 -0.56 -1.23
C 1.37 0.53 -0.22
C 1.19 2.05 -0.29
H -1.14 1.32 0.93
C 0.30 -2.58 0.51
H -0.64 3.21 -0.59
C -1.18 -2.30 0.55
H 1.28 2.45 0.73
H -1.72 -2.28 -0.39
H -0.09 -0.86 1.82
H 0.75 -2.75 -0.46
H 0.73 -3.14 1.32
O 2.43 -0.03 -0.19
C -0.23 2.23 -0.81

**O=C1[C@H](C2CC2)CC[C@@H]1F, C8H11FO**

Harmonic vibrations (cm^-1): 31, 67, 142, 154, 222, 270, 315, 386, 401, 524, 559, 628, 669, 774, 827, 844, 850, 883, 915, 936, 975, 991, 1016, 1043, 1054, 1074, 1101, 1133, 1138, 1190, 1200, 1203, 1226, 1234, 1275, 1294, 1319, 1344, 1347, 1371, 1433, 1476, 1479, 1506, 1520, 1810, 3002, 3048, 3062, 3120, 3122, 3128, 3144, 3154, 3158, 3232, 3247
Zero-point energy: 464.0 kJ/mol
Entropy at 298.15 K (vibrations below 60 cm^-1 counted as 60): 399.3 J/(mol K)
Rotational constants (GHz): 2.439, 0.940, 0.783

21
C8H11FO
C 1.51 0.71 1.71
H 0.86 0.98 2.54
C 0.33 -1.19 0.84
H 0.17 -0.50 -1.92
H 1.67 -1.33 2.57
C 1.59 -0.80 1.63
C -1.99 -0.74 -1.57
H 2.49 1.15 1.88
C 0.86 1.11 0.37
C -0.64 -0.18 -1.27
O -0.12 -2.31 0.78
H 1.60 1.03 -0.43
C -1.69 0.70 -1.89
H -2.64 -0.95 -0.73
H -1.57 0.97 -2.93
H 0.47 2.12 0.37
C -0.23 0.05 0.15
H -1.12 0.33 0.73
F 2.67 -1.16 0.83
H -2.08 -1.44 -2.39
H -2.14 1.45 -1.26